Computed bonds broken and formed (gas phase, 298.15 K, bond dissociation enthalpies in kJ/mol, machine-learned potential, ±2 kJ/mol)

CC(=O)CC1CC(=O)N1 + hydrogen bromide (Br) → bromomethane (CBr) + O=CCC1CC(=O)N1: ΔH 53.5 kJ/mol
  broken: C-C in CC(=O)CC1CC(=O)N1 359.3, Br-H in hydrogen bromide (Br) 364.7
  formed: C-Br in bromomethane (CBr) 293.5, C-H in O=CCC1CC(=O)N1 377.0